Conformers, calculated (isolated molecules, atoms numbered as in the SMILES, hydrogens last, ±0.4 kJ/mol):

O=C[C@@H]1CNC[C@@H]2CC[C@@H](NO)[C@@H]2SC1:

conformer: shape | energy above the lowest (kJ/mol)
- 1: O1-C2-C3-C4 123°; C9-C10-N11-O12 70°; C10-N11-O12-H30 -125° | 0.0
- 2: O1-C2-C3-C4 3°; C9-C10-N11-O12 69°; C10-N11-O12-H30 -124° | 1.3
- 3: O1-C2-C3-C4 -126°; C9-C10-N11-O12 69°; C10-N11-O12-H30 -125° | 7.9
- 4: O1-C2-C3-C4 129°; C9-C10-N11-O12 65°; C10-N11-O12-H30 -129° | 11.5
- 5: O1-C2-C3-C4 103°; C9-C10-N11-O12 71°; C10-N11-O12-H30 -125° | 12.2

O=C[C@@H]1CNC[C@@H]2CC[C@H](NO)[C@@H]2SC1:

- 1: O1-C2-C3-C4 1°; C9-C10-N11-O12 51°; C10-N11-O12-H30 121°; hydrogen bond N11-H···N5 2.16 Å | 0.0
- 2: O1-C2-C3-C4 125°; C9-C10-N11-O12 55°; C10-N11-O12-H30 126° | 0.8
- 3: O1-C2-C3-C4 -1°; C9-C10-N11-O12 55°; C10-N11-O12-H30 125° | 2.0
- 4: O1-C2-C3-C4 -96°; C9-C10-N11-O12 52°; C10-N11-O12-H30 120°; hydrogen bond N11-H···N5 2.17 Å | 5.4
- 5: O1-C2-C3-C4 0°; C9-C10-N11-O12 176°; C10-N11-O12-H30 121° | 6.3

C#CC/C=C/C=C\C:

- 1: C2-C3-C4-C5 0°; C4-C5-C6-C7 180° | 0.0
- 2: C2-C3-C4-C5 121°; C4-C5-C6-C7 179° | 3.0
- 3: C2-C3-C4-C5 1°; C4-C5-C6-C7 41° | 13.1
- 4: C2-C3-C4-C5 124°; C4-C5-C6-C7 41° | 14.5
- 5: C2-C3-C4-C5 -124°; C4-C5-C6-C7 40° | 15.3

C#CC/C=C\C=C\C:

- 1: C2-C3-C4-C5 118°; C4-C5-C6-C7 180° | 0.0
- 2: C2-C3-C4-C5 101°; C4-C5-C6-C7 -42° | 8.9
- 3: C2-C3-C4-C5 141°; C4-C5-C6-C7 41° | 10.7

CO[C@@H](Cc1ccc(N)cc1)OC(C)=O:

- 1: C1-O2-C3-C4 172°; O2-C3-C4-C5 180°; C3-C4-C5-C6 83°; C7-C8-N9-H24 155°; O2-C3-O12-C13 110° | 0.0
- 2: C1-O2-C3-C4 167°; O2-C3-C4-C5 -72°; C3-C4-C5-C6 88°; C7-C8-N9-H24 -156°; O2-C3-O12-C13 158° | 1.8
- 3: C1-O2-C3-C4 166°; O2-C3-C4-C5 -68°; C3-C4-C5-C6 85°; C7-C8-N9-H24 156°; O2-C3-O12-C13 101° | 3.1
- 4: C1-O2-C3-C4 121°; O2-C3-C4-C5 -65°; C3-C4-C5-C6 83°; C7-C8-N9-H24 156°; O2-C3-O12-C13 76° | 3.8
- 5: C1-O2-C3-C4 173°; O2-C3-C4-C5 73°; C3-C4-C5-C6 -76°; C7-C8-N9-H24 28°; O2-C3-O12-C13 166° | 4.6

O=C(N[C@@H]1CCCCN1)n1ccnn1:

- 1: O1-C2-N3-C4 -5°; C2-N3-C4-C5 70°; O1-C2-N10-C11 -1°; N3 on C4 equatorial | 0.0
- 2: O1-C2-N3-C4 8°; C2-N3-C4-C5 -68°; O1-C2-N10-C11 2°; N3 on C4 equatorial | 1.1
- 3: O1-C2-N3-C4 0°; C2-N3-C4-C5 -79°; O1-C2-N10-C11 1° | 13.5
- 4: O1-C2-N3-C4 -2°; C2-N3-C4-C5 -82°; O1-C2-N10-C11 0° | 14.9
- 5: O1-C2-N3-C4 -11°; C2-N3-C4-C5 67°; O1-C2-N10-C11 -1° | 22.5